Geometry and vibrations of Cc1[nH]nnc1S[C@H]1c2ccccc2C[C@@H]1NN, C12H15N5S (computed, isolated molecules, Å, at the energy minimum)

33
Cc1[nH]nnc1S[C@H]1c2ccccc2C[C@@H]1NN
N 0.9608 -3.5452 -0.1138
C 2.3716 2.5446 0.9873
C 1.2591 -2.3178 2.0507
C 0.5286 -2.6544 0.8025
C -0.2064 1.6564 -1.7288
H 1.7042 -3.2057 2.4970
H 2.0463 -1.5898 1.8571
H 0.1150 0.6303 2.6687
N -2.1359 0.1373 -2.2664
H -0.3209 -0.4690 -1.5803
S -1.7825 -1.0440 0.9159
C -0.6570 -2.2036 0.2639
C -0.9925 0.3763 -1.4179
H 2.2299 1.8918 3.0255
C 0.0214 1.1431 0.5859
N -3.2220 1.0080 -1.9395
H -0.9056 2.4863 -1.8574
C 1.7712 1.8683 2.0466
C 0.5857 1.1609 1.8516
H 0.3880 1.5622 -2.6357
C -1.2438 0.4871 0.1023
C 0.6138 1.8301 -0.4780
H -3.8559 0.5585 -1.2872
H 0.5655 -1.8792 2.7630
H 3.2948 3.0828 1.1511
C 1.7943 2.5319 -0.2819
N 0.1160 -3.6546 -1.1573
H -3.7348 1.1806 -2.7920
H -2.0918 1.1591 0.2658
H -2.4061 -0.8352 -2.1692
N -0.8687 -2.8429 -0.9313
H 1.7911 -4.1114 -0.0969
H 2.2666 3.0572 -1.1016

Vibrational wavenumbers, cm⁻¹: 17, 36, 59, 82, 103, 109, 126, 155, 220, 227, 231, 255, 263, 301, 322, 383, 407, 431, 454, 489, 513, 516, 559, 589, 606, 667, 683, 695, 711, 736, 756, 795, 810, 822, 874, 888, 924, 954, 976, 992, 998, 1010, 1017, 1040, 1052, 1065, 1082, 1099, 1129, 1149, 1159, 1170, 1191, 1211, 1218, 1233, 1238, 1258, 1275, 1291, 1313, 1320, 1339, 1350, 1366, 1409, 1425, 1448, 1488, 1492, 1496, 1507, 1510, 1520, 1613, 1628, 1657, 1675, 3036, 3043, 3048, 3068, 3110, 3118, 3146, 3173, 3179, 3189, 3201, 3461, 3491, 3578, 3655
Zero-point energy: 168.2 kcal/mol
Entropy at 298.15 K (vibrations below 60 cm^-1 counted as 60): 538.0 J/(mol K)
Rotational constants (GHz): 0.479, 0.372, 0.263